Conformers (computed, gas phase, atoms numbered as in the SMILES, hydrogens last, ±0.004 eV)

CC(=O)[C@H]1CO[C@@H](CO)C1:

conformer	shape	energy above the lowest (eV)
1	C1-C2-C4-C5 -55°; O6-C7-C8-O9 59°; C7-C8-O9-H20 -56°	0.000
2	C1-C2-C4-C5 -173°; O6-C7-C8-O9 57°; C7-C8-O9-H20 -53°	0.016
3	C1-C2-C4-C5 90°; O6-C7-C8-O9 -58°; C7-C8-O9-H20 48°	0.019
4	C1-C2-C4-C5 61°; O6-C7-C8-O9 58°; C7-C8-O9-H20 -56°	0.038
5	C1-C2-C4-C5 -55°; O6-C7-C8-O9 -62°; C7-C8-O9-H20 53°	0.038

CC(=O)[C@H]1CO[C@H](Cl)C1:

conformer	shape	energy above the lowest (eV)
1	C1-C2-C4-C5 78°	0.000
2	C1-C2-C4-C5 178°	0.003
3	C1-C2-C4-C5 -62°	0.048
4	C1-C2-C4-C5 -54°	0.075

CC(=O)[C@H]1CO[C@@H](Cl)C1:

conformer	shape	energy above the lowest (eV)
1	C1-C2-C4-C5 -159°	0.000
2	C1-C2-C4-C5 57°	0.024
3	C1-C2-C4-C5 44°	0.030
4	C1-C2-C4-C5 -58°	0.173

CC(=O)N[C@H]1C[C@H](C(C)(C)C)CO1:

conformer	shape	energy above the lowest (eV)
1	C1-C2-N4-C5 170°; C2-N4-C5-C6 80°; C6-C7-C8-C9 68°	0.000
2	C1-C2-N4-C5 171°; C2-N4-C5-C6 80°; C6-C7-C8-C9 65°	0.000
3	C1-C2-N4-C5 -15°; C2-N4-C5-C6 177°; C6-C7-C8-C9 67°	0.044
4	C1-C2-N4-C5 -171°; C2-N4-C5-C6 -59°; C6-C7-C8-C9 -58°	0.045
5	C1-C2-N4-C5 167°; C2-N4-C5-C6 136°; C6-C7-C8-C9 -52°	0.050

CC(=O)N[C@H]1C[C@@H](C(C)(C)C)CO1:

conformer	shape	energy above the lowest (eV)
1	C1-C2-N4-C5 -171°; C2-N4-C5-C6 -59°; C6-C7-C8-C9 61°	0.000
2	C1-C2-N4-C5 170°; C2-N4-C5-C6 137°; C6-C7-C8-C9 176°	0.020
3	C1-C2-N4-C5 173°; C2-N4-C5-C6 77°; C6-C7-C8-C9 56°	0.027
4	C1-C2-N4-C5 -16°; C2-N4-C5-C6 171°; C6-C7-C8-C9 55°	0.036
5	C1-C2-N4-C5 -15°; C2-N4-C5-C6 170°; C6-C7-C8-C9 175°	0.037

CC(=O)N[C@H]1C[C@H](C(C)=O)CO1:

conformer	shape	energy above the lowest (eV)
1	C1-C2-N4-C5 -171°; C2-N4-C5-C6 -60°; C6-C7-C8-C9 165°	0.000
2	C1-C2-N4-C5 167°; C2-N4-C5-C6 79°; C6-C7-C8-C9 85°	0.035
3	C1-C2-N4-C5 167°; C2-N4-C5-C6 80°; C6-C7-C8-C9 62°	0.036
4	C1-C2-N4-C5 -169°; C2-N4-C5-C6 -52°; C6-C7-C8-C9 166°	0.045
5	C1-C2-N4-C5 -172°; C2-N4-C5-C6 -49°; C6-C7-C8-C9 67°	0.055